# Geometry (computed, isolated molecules, Å, at the energy minimum)

36
C14H13BrN4O2S2
S 1.2608 1.0513 0.2448
H -0.3846 -2.0630 -5.6955
C 0.5398 -0.4531 2.3898
H 0.2416 1.9906 -6.9775
C 2.1195 -1.2394 -0.7279
O -0.3604 -1.2422 2.3116
C 0.1147 1.2310 -6.2195
C -0.1763 -0.4853 -4.2258
H 0.9377 -2.0629 0.7229
C -0.2207 -0.5007 -1.4653
C -0.4116 0.6528 4.2253
N -1.0753 0.8489 6.5049
H 1.9713 -2.1231 -1.3470
C -2.6805 1.1166 4.7373
C 1.6816 -0.3460 1.4144
C 1.2155 -0.0839 -1.1708
H -0.1074 -0.4252 -7.5909
H 1.6259 0.4503 -2.0256
Br -3.6213 1.3737 7.3976
C -0.0794 -0.1138 -6.5573
H 3.1616 -0.9311 -0.8082
H -0.8391 0.3748 -1.6438
C -1.7027 0.9009 3.7822
S -0.3821 -1.6055 -2.8891
N 0.0148 0.8016 -3.9629
C -2.2991 1.0763 6.0771
N 0.1612 1.6707 -4.9723
H 2.5972 -0.0595 1.9265
O 0.6520 0.4982 3.3466
H -3.7046 1.3140 4.4627
H -0.6429 -1.0589 -0.6279
C -0.1343 0.6341 5.5789
N 1.8157 -1.5592 0.6600
H 0.8725 0.4495 5.9277
H -1.9311 0.9238 2.7272
C -0.2298 -1.0063 -5.5300
SMILES: O=C(Oc1ccc(Br)nc1)[C@H]1NC[C@@H](CSc2cccnn2)S1